**Bond strengths, calculated (isolated molecules, 298.15 K, some bonds left out, ±0.4 kcal/mol)**

**CCC(=O)C1CC1**

bond: radicals formed | bond dissociation enthalpy (kcal/mol)
C-H: CCC(=O)C1[CH]C1 + [H] (hydrogen atom) | 109.4
C-H: CCC(=O)[C]1CC1 + [H] (hydrogen atom) | 106.1
C-H: [CH2]CC(=O)C1CC1 + [H] (hydrogen atom) | 101.6
C-C: CC[C]=O + [CH]1CC1 | 95.7
C-H: C[CH]C(=O)C1CC1 + [H] (hydrogen atom) | 91.4
C-C: [CH3] (methyl radical) + [CH2]C(=O)C1CC1 | 84.6
C-C: [CH2]C (ethyl radical) + O=[C]C1CC1 | 84.6

**N=CCO**

O-H: N=CC[O] + [H] (hydrogen atom) | 108.6
C-H: N=[C]CO + [H] (hydrogen atom) | 98.1
N-H: [N]=CCO + [H] (hydrogen atom) | 93.5
C-C: [CH]=N + [CH2]O | 88.3
C-O: [CH2]C=N + [OH] (hydroxyl radical) | 85.9
C-H: N=C[CH]O + [H] (hydrogen atom) | 79.0

**CCCC(O)CF**

C-F: [CH2]C(O)CCC + [F] (fluorine atom) | 114.2
O-H: CCCC([O])CF + [H] (hydrogen atom) | 108.1
C-H: [CH2]CCC(O)CF + [H] (hydrogen atom) | 101.7
C-H: CCCC(O)[CH]F + [H] (hydrogen atom) | 101.1
C-H: CC[CH]C(O)CF + [H] (hydrogen atom) | 100.4
C-H: C[CH]CC(O)CF + [H] (hydrogen atom) | 98.8
C-O: CCC[CH]CF + [OH] (hydroxyl radical) | 96.9
C-H: CCC[C](O)CF + [H] (hydrogen atom) | 94.9
C-C: CCC[CH]O + [CH2]F | 89.9
C-C: [CH3] (methyl radical) + [CH2]CC(O)CF | 89.8
C-C: [CH2]C (ethyl radical) + [CH2]C(O)CF | 89.7
C-C: [CH2]CC + O[CH]CF | 86.9

**CC(=O)C=C=CCF**

C-F: [CH2]C=C=CC(C)=O + [F] (fluorine atom) | 98.5
C-H: [CH2]C(=O)C=C=CCF + [H] (hydrogen atom) | 96.4
C-H: CC(=O)[C]=C=CCF + [H] (hydrogen atom) | 92.1
C-H: CC(=O)C=C=[C]CF + [H] (hydrogen atom) | 88.3
C-H: CC(=O)C=C=C[CH]F + [H] (hydrogen atom) | 87.2
C-C: [CH3] (methyl radical) + O=[C]C=C=CCF | 86.5
C-C: [CH]=C=CC(C)=O + [CH2]F | 78.4
C-C: C[C]=O (acetyl radical) + [CH]=C=CCF | 75.7

**CCOC1CCCCN1**

C-H: [CH2]COC1CCCCN1 + [H] (hydrogen atom) | 102.5
C-H: CCOC1[CH]CCCN1 + [H] (hydrogen atom) | 101.2
C-H: CCOC1CC[CH]CN1 + [H] (hydrogen atom) | 100.8
C-H: CCOC1C[CH]CCN1 + [H] (hydrogen atom) | 99.5
N-H: CCOC1CCCC[N]1 + [H] (hydrogen atom) | 95.7
C-H: C[CH]OC1CCCCN1 + [H] (hydrogen atom) | 94.7
C-H: CCOC1CCC[CH]N1 + [H] (hydrogen atom) | 94.4
C-H: CCO[C]1CCCCN1 + [H] (hydrogen atom) | 93.9
C-C: [CH3] (methyl radical) + [CH2]OC1CCCCN1 | 87.2
C-O: [CH2]C (ethyl radical) + [O]C1CCCCN1 | 86.0
C-O: CC[O] + [CH]1CCCCN1 | 84.7

**CSCC(N)CC#N**

C-C: [CH2]C(N)CSC + [C]#N | 121.7
N-H: CSCC([NH])CC#N + [H] (hydrogen atom) | 102.3
C-H: CSCC(N)[CH]C#N + [H] (hydrogen atom) | 94.6
C-H: [CH2]SCC(N)CC#N + [H] (hydrogen atom) | 94.0
C-H: CS[CH]C(N)CC#N + [H] (hydrogen atom) | 93.4
C-H: CSC[C](N)CC#N + [H] (hydrogen atom) | 90.4
C-N: CSC[CH]CC#N + [NH2] (amino radical) | 87.4
C-C: [CH2]SC + N#CC[CH]N | 76.4
C-C: CSC[CH]N + [CH2]C#N | 75.5
C-S: C[S] + [CH2]C(N)CC#N | 74.2
C-S: [CH3] (methyl radical) + N#CCC(N)C[S] | 73.9

**NC(S)C(=O)OCCl**

N-H: [NH]C(S)C(=O)OCCl + [H] (hydrogen atom) | 101.7
C-H: NC(S)C(=O)O[CH]Cl + [H] (hydrogen atom) | 98.9
C-O: NC(S)[C]=O + [O]CCl | 97.0
S-H: NC([S])C(=O)OCCl + [H] (hydrogen atom) | 88.9
C-C: N[CH]S + O=[C]OCCl | 83.5
C-Cl: [CH2]OC(=O)C(N)S + [Cl] (chlorine atom) | 83.3
C-H: N[C](S)C(=O)OCCl + [H] (hydrogen atom) | 78.2
C-N: [NH2] (amino radical) + O=C([CH]S)OCCl | 73.5
C-S: N[CH]C(=O)OCCl + [SH] (sulfanyl radical) | 55.9

**OCCC[SiH3]**

O-H: [O]CCC[SiH3] + [H] (hydrogen atom) | 104.8
C-H: OC[CH]C[SiH3] + [H] (hydrogen atom) | 96.9
C-H: OCC[CH][SiH3] + [H] (hydrogen atom) | 96.8
C-H: O[CH]CC[SiH3] + [H] (hydrogen atom) | 95.1
C-O: [OH] (hydroxyl radical) + [CH2]CC[SiH3] | 94.4
Si-H: OCCC[SiH2] + [H] (hydrogen atom) | 92.6
C-C: [CH2]CO + [CH2][SiH3] | 86.6
C-Si: [CH2]CCO + [SiH3] | 85.7
C-C: [CH2]O + [CH2]C[SiH3] | 84.1